## Computed conformers (isolated molecules, atoms numbered as in the SMILES, hydrogens last, ±0.1 kcal/mol)

### COc1ccc(NC(=O)[C@@]23CC[C@]2(C#CB(O)O)CCO3)nn1

conformer  shape                                                                                                                                                          relative energy (kcal/mol)
1          C1-O2-C3-C4 180°; C5-C6-N7-C8 -11°; C6-N7-C8-O9 -4°; N7-C8-C10-C11 161°; C15-B16-O17-H34 180°                                                                  0.00
2          C1-O2-C3-C4 180°; C5-C6-N7-C8 -4°; C6-N7-C8-O9 -3°; N7-C8-C10-C11 158°; C15-B16-O17-H34 0°                                                                     0.11
3          C1-O2-C3-C4 -179°; C5-C6-N7-C8 10°; C6-N7-C8-O9 -3°; N7-C8-C10-C11 142°; C15-B16-O17-H34 0°; hydrogen bond N7-H···O21 2.08 Å; hydrogen bond O18-H···O9 2.08 Å  0.57
4          C1-O2-C3-C4 179°; C5-C6-N7-C8 -7°; C6-N7-C8-O9 -3°; N7-C8-C10-C11 160°; C15-B16-O17-H34 180°                                                                   3.84
5          C1-O2-C3-C4 180°; C5-C6-N7-C8 -9°; C6-N7-C8-O9 -3°; N7-C8-C10-C11 152°; C15-B16-O17-H34 180°                                                                   4.78

### COc1ccc(NC(=O)Nc2nnno2)s1

conformer  shape                                                                                                                      relative energy (kcal/mol)
1          C1-O2-C3-C4 1°; C5-C6-N7-C8 180°; C6-N7-C8-O9 0°; N7-C8-N10-C11 0°; C8-N10-C11-N12 0°; hydrogen bond N7-H···N12 1.94 Å     0.00
2          C1-O2-C3-C4 179°; C5-C6-N7-C8 -179°; C6-N7-C8-O9 0°; N7-C8-N10-C11 0°; C8-N10-C11-N12 0°; hydrogen bond N7-H···N12 1.95 Å  0.97
3          C1-O2-C3-C4 0°; C5-C6-N7-C8 0°; C6-N7-C8-O9 0°; N7-C8-N10-C11 0°; C8-N10-C11-N12 0°; hydrogen bond N7-H···N12 1.94 Å       0.99
4          C1-O2-C3-C4 -179°; C5-C6-N7-C8 0°; C6-N7-C8-O9 0°; N7-C8-N10-C11 0°; C8-N10-C11-N12 0°; hydrogen bond N7-H···N12 1.93 Å    2.31

### COc1ccc(NC(=O)c2ccnnc2OC)cc1F

conformer  shape                                                                                       relative energy (kcal/mol)
1          C1-O2-C3-C4 0°; C5-C6-N7-C8 1°; C6-N7-C8-O9 0°; N7-C8-C10-C11 180°; N14-C15-O16-C17 0°      0.00
2          C1-O2-C3-C4 0°; C5-C6-N7-C8 180°; C6-N7-C8-O9 0°; N7-C8-C10-C11 180°; N14-C15-O16-C17 0°    0.09
3          C1-O2-C3-C4 117°; C5-C6-N7-C8 178°; C6-N7-C8-O9 0°; N7-C8-C10-C11 177°; N14-C15-O16-C17 0°  1.32
4          C1-O2-C3-C4 138°; C5-C6-N7-C8 179°; C6-N7-C8-O9 0°; N7-C8-C10-C11 178°; N14-C15-O16-C17 0°  1.41

### COc1ccc(NC[C@@H]2CCC[C@@H]3[C@@H](CN)CC[C@H]23)cc1

conformer  shape                                                                                                                                                          relative energy (kcal/mol)
1          C1-O2-C3-C4 -2°; C5-C6-N7-C8 30°; C6-N7-C8-C9 58°; N7-C8-C9-C10 180°; C13-C14-C15-N16 -66°; C8 on C9 equatorial; C14 on C13 equatorial; C18 on C19 axial       0.00
2          C1-O2-C3-C4 1°; C5-C6-N7-C8 40°; C6-N7-C8-C9 56°; N7-C8-C9-C10 179°; C13-C14-C15-N16 59°; C8 on C9 equatorial; C14 on C13 equatorial; C18 on C19 axial         0.17
3          C1-O2-C3-C4 -180°; C5-C6-N7-C8 18°; C6-N7-C8-C9 174°; N7-C8-C9-C10 -178°; C13-C14-C15-N16 -67°; C8 on C9 equatorial; C14 on C13 equatorial; C18 on C19 axial   0.37
4          C1-O2-C3-C4 179°; C5-C6-N7-C8 164°; C6-N7-C8-C9 -173°; N7-C8-C9-C10 -175°; C13-C14-C15-N16 178°; C8 on C9 equatorial; C14 on C13 equatorial; C18 on C19 axial  0.71
5          C1-O2-C3-C4 179°; C5-C6-N7-C8 -151°; C6-N7-C8-C9 56°; N7-C8-C9-C10 178°; C13-C14-C15-N16 56°; C8 on C9 equatorial; C14 on C13 equatorial; C18 on C19 axial     0.88

### COc1ccc(NC[C@@H]2CCC[C@@H]3[C@H](CN)CC[C@@H]23)cc1

conformer  shape                                                                                                                                                              relative energy (kcal/mol)
1          C1-O2-C3-C4 -178°; C5-C6-N7-C8 -28°; C6-N7-C8-C9 -62°; N7-C8-C9-C10 -62°; C13-C14-C15-N16 179°; C8 on C9 equatorial; C14 on C13 equatorial; C18 on C19 equatorial  0.00
2          C1-O2-C3-C4 -1°; C5-C6-N7-C8 -19°; C6-N7-C8-C9 -176°; N7-C8-C9-C10 -64°; C13-C14-C15-N16 179°; C8 on C9 equatorial; C14 on C13 equatorial; C18 on C19 equatorial   0.33
3          C1-O2-C3-C4 0°; C5-C6-N7-C8 161°; C6-N7-C8-C9 -173°; N7-C8-C9-C10 -63°; C13-C14-C15-N16 -177°; C8 on C9 equatorial; C14 on C13 equatorial; C18 on C19 equatorial   0.49
4          C1-O2-C3-C4 180°; C5-C6-N7-C8 164°; C6-N7-C8-C9 -173°; N7-C8-C9-C10 68°; C13-C14-C15-N16 -58°; C8 on C9 equatorial; C14 on C13 equatorial; C18 on C19 equatorial   0.69
5          C1-O2-C3-C4 180°; C5-C6-N7-C8 -18°; C6-N7-C8-C9 -176°; N7-C8-C9-C10 67°; C13-C14-C15-N16 -177°; C8 on C9 equatorial; C14 on C13 equatorial; C18 on C19 equatorial  0.77

### COc1ccc(NC[C@@H]2CCC[C@@H]3[C@H](CN)CC[C@H]23)cc1

conformer  shape                                                                                                                                                          relative energy (kcal/mol)
1          C1-O2-C3-C4 0°; C5-C6-N7-C8 19°; C6-N7-C8-C9 174°; N7-C8-C9-C10 -175°; C13-C14-C15-N16 59°; C8 on C9 equatorial; C14 on C13 equatorial; C18 on C19 axial       0.00
2          C1-O2-C3-C4 -178°; C5-C6-N7-C8 34°; C6-N7-C8-C9 58°; N7-C8-C9-C10 -180°; C13-C14-C15-N16 59°; C8 on C9 equatorial; C14 on C13 equatorial; C18 on C19 axial     0.05
3          C1-O2-C3-C4 -180°; C5-C6-N7-C8 -163°; C6-N7-C8-C9 175°; N7-C8-C9-C10 -175°; C13-C14-C15-N16 62°; C8 on C9 equatorial; C14 on C13 equatorial; C18 on C19 axial  0.30
4          C1-O2-C3-C4 1°; C5-C6-N7-C8 28°; C6-N7-C8-C9 60°; N7-C8-C9-C10 -178°; C13-C14-C15-N16 174°; C8 on C9 equatorial; C14 on C13 equatorial; C18 on C19 axial       0.51
5          C1-O2-C3-C4 -2°; C5-C6-N7-C8 -26°; C6-N7-C8-C9 -62°; N7-C8-C9-C10 -64°; C13-C14-C15-N16 173°; C8 on C9 equatorial; C14 on C13 equatorial; C18 on C19 axial     0.88